## Bond dissociation enthalpies of C=C(C)C(C)(O)C#N, calculated (isolated molecules, 298.15 K, machine-learned potential, ±0.5 kcal/mol)

bond,radicals formed,bond dissociation enthalpy (kcal/mol)
C-C,C=C(C)[C](O)C#N + [CH3],68.4
C-O,C=C(C)[C](C)C#N + [OH],74.3
C-C,C=[C]C + C[C](O)C#N,84.6
C-H,[CH2]C(=C)C(C)(O)C#N + [H],88.9
C-C,C=C(C)[C](C)O + [C]#N,99.2
C-C,C=[C]C(C)(O)C#N + [CH3],101.5
C-H,[CH2]C(O)(C#N)C(=C)C + [H],104.2
O-H,C=C(C)C(C)([O])C#N + [H],108.2
C-H,[CH]=C(C)C(C)(O)C#N + [H],112.1